Computed electron affinities of radicals (gas phase, 298.15 K, machine-learned potential, ±0.5 kcal/mol)

| radical | anion | electron affinity (kcal/mol) |
| --- | --- | --- |
| CN(C)C1[CH]C(=O)OC1 | CN(C)C1[CH-]C(=O)OC1 | 47.8 |
| CS[C](C=O)CC=O | CS[C-](C=O)CC=O | 53.0 |
| CSC([CH]C=O)C=O | CSC(C=O)[CH-]C=O | 54.6 |
| Fc1nnnn1C#C[S] | Fc1nnnn1C#C[S-] | 79.2 |